Computed reaction enthalpies from bond strengths (isolated molecules, 298.15 K, bond dissociation enthalpies in kJ/mol, machine-learned potential, ±2 kJ/mol)

CC(=O)CBc1cccs1 + hydrogen chloride, Cl -> CC(=O)CBc1sccc1Cl + hydrogen, [H][H]: ΔH 70 kJ/mol
  broken: C-H in CC(=O)CBc1cccs1 481, Cl-H in hydrogen chloride, Cl 431
  formed: C-Cl in CC(=O)CBc1sccc1Cl 407, H-H in hydrogen, [H][H] 435

CC(=O)OCBN(C)C + hydrogen, [H][H] -> acetic acid, CC(=O)O + CBN(C)C: ΔH -87 kJ/mol
  broken: O-C in CC(=O)OCBN(C)C 337, H-H in hydrogen, [H][H] 435
  formed: O-H in acetic acid, CC(=O)O 457, C-H in CBN(C)C 402

CC(C)(C)BCC(=O)O + chlorine, ClCl -> hydrogen chloride, Cl + CC(C)(C)BC(Cl)C(=O)O: ΔH -103 kJ/mol
  broken: H-C in CC(C)(C)BCC(=O)O 394, Cl-Cl in chlorine, ClCl 242
  formed: H-Cl in hydrogen chloride, Cl 431, C-Cl in CC(C)(C)BC(Cl)C(=O)O 308